Electron affinities of radicals, calculated (gas phase, 298.15 K, ±0.03 eV)

radical: anion | electron affinity (eV)
[CH2]S(=O)(=O)C1CC(c2ccccc2)CO1: [CH2-]S(=O)(=O)C1CC(c2ccccc2)CO1 | 2.416
CS(=O)(=O)[C]1CC(c2ccccc2)CO1: CS(=O)(=O)[C-]1CC(c2ccccc2)CO1 | 1.689